Calculated dissociation curves (isolated molecules, molecules kept rigid in the shapes that they have in contact, zero with the same shapes far apart, ±0.004 eV):

**O=C(O)NCCl and furan, c1ccoc1, Cl···C**

distance (Å): energy (eV)
3.28: -0.122
3.48: -0.218
3.68: -0.240
3.88: -0.227
4.08: -0.201
4.38: -0.158
4.68: -0.120
5.18: -0.075
5.68: -0.048
6.68: -0.021
7.68: -0.011
9.68: -0.004

**cyanide, [C-]#N and pyrrole, c1cc[nH]c1, N···H**

1.34: -0.555
1.54: -0.906
1.74: -0.984
1.94: -0.942
2.14: -0.854
2.44: -0.709
2.74: -0.581
3.24: -0.422
3.74: -0.316
4.74: -0.195
5.74: -0.130
7.74: -0.073

**bromide, [Br-] and OC=O, Br···H**

1.72: -0.875
1.92: -1.189
2.12: -1.261
2.32: -1.221
2.52: -1.134
2.82: -0.980
3.12: -0.835
3.62: -0.642
4.12: -0.504
5.12: -0.337
6.12: -0.236
8.12: -0.139

**Clc1cc[nH]n1 and methylamine, CN, H···N**

1.50: -0.178
1.70: -0.411
1.90: -0.462
2.10: -0.434
2.30: -0.378
2.60: -0.287
2.90: -0.213
3.40: -0.128
3.90: -0.080
4.90: -0.035
5.90: -0.017
7.90: -0.006

**1-butanol, CCCCO and toluene, Cc1ccccc1, H···C**

2.08: -0.105
2.28: -0.185
2.48: -0.204
2.68: -0.194
2.88: -0.173
3.18: -0.137
3.48: -0.105
3.98: -0.067
4.48: -0.044
5.48: -0.020
6.48: -0.010
8.48: -0.003

**acetylene, C#C and isobutane, CC(C)C, C···C**

3.40: -0.020
3.60: -0.046
3.80: -0.051
4.00: -0.048
4.20: -0.042
4.50: -0.032
4.80: -0.023
5.30: -0.014
5.80: -0.008
6.80: -0.003
7.80: -0.002
9.80: 0.000